Bond lengths and angles, calculated (isolated molecules, atoms numbered as in the SMILES, hydrogens last):

**CSCO/C=C\S(C)(=O)=O**

| bond | length (Å) |
| --- | --- |
| C1-S2 | 1.804 |
| S2-C3 | 1.788 |
| C3-O4 | 1.428 |
| O4-C5 | 1.345 |
| C5=C6 | 1.335 |
| C6-S7 | 1.752 |
| S7-C8 | 1.765 |
| S7=O9 | 1.433 |
| S7=O10 | 1.435 |
| C1-H11 | 1.087 |
| C1-H12 | 1.088 |
| C1-H13 | 1.087 |
| C3-H14 | 1.086 |
| C3-H15 | 1.092 |
| C5-H16 | 1.085 |
| C6-H17 | 1.078 |
| C8-H18 | 1.086 |
| C8-H19 | 1.086 |
| C8-H20 | 1.088 |

| angle | value (degrees) |
| --- | --- |
| C1-S2-C3 | 98.5 |
| S2-C3-O4 | 113.4 |
| C3-O4-C5 | 114.9 |
| O4-C5-C6 | 122.0 |
| C5-C6-S7 | 123.3 |
| C6-S7-C8 | 104.7 |
| C6-S7-O9 | 106.4 |
| C6-S7-O10 | 109.3 |
| C8-S7-O9 | 108.3 |
| C8-S7-O10 | 107.4 |
| O9-S7-O10 | 119.9 |

**COC(=O)c1nc(F)c(N)c(F)n1**

| bond | length (Å) |
| --- | --- |
| C1-O2 | 1.432 |
| O2-C3 | 1.333 |
| C3=O4 | 1.201 |
| C3-C5 | 1.504 |
| C5:N6 | 1.332 |
| N6:C7 | 1.303 |
| C7-F8 | 1.331 |
| C7:C9 | 1.393 |
| C9-N10 | 1.373 |
| C9:C11 | 1.392 |
| C11-F12 | 1.331 |
| C11:N13 | 1.304 |
| N13:C5 | 1.333 |
| C1-H14 | 1.087 |
| C1-H15 | 1.083 |
| C1-H16 | 1.087 |
| N10-H17 | 1.005 |
| N10-H18 | 1.005 |

| angle | value (degrees) |
| --- | --- |
| C1-O2-C3 | 113.9 |
| O2-C3-O4 | 124.9 |
| O2-C3-C5 | 111.6 |
| O4-C3-C5 | 123.4 |
| C3-C5-N6 | 115.9 |
| C3-C5-N13 | 118.6 |
| N6-C5-N13 | 125.5 |
| C5-N6-C7 | 115.8 |
| N6-C7-F8 | 117.7 |
| N6-C7-C9 | 125.5 |
| F8-C7-C9 | 116.8 |
| C7-C9-N10 | 124.0 |
| C7-C9-C11 | 111.9 |
| N10-C9-C11 | 124.1 |

**OCC[C@@H]1CC[C@@H](OC(F)(F)F)C1**

| bond | length (Å) |
| --- | --- |
| O1-C2 | 1.423 |
| C2-C3 | 1.514 |
| C3-C4 | 1.519 |
| C4-C5 | 1.530 |
| C5-C6 | 1.524 |
| C6-C7 | 1.522 |
| C7-O8 | 1.447 |
| O8-C9 | 1.332 |
| C9-F10 | 1.341 |
| C9-F11 | 1.322 |
| C9-F12 | 1.342 |
| C7-C13 | 1.540 |
| C13-C4 | 1.540 |
| O1-H14 | 0.958 |
| C2-H15 | 1.093 |
| C2-H16 | 1.095 |
| C3-H17 | 1.094 |
| C3-H18 | 1.092 |
| C4-H19 | 1.092 |
| C5-H20 | 1.089 |
| C5-H21 | 1.094 |
| C6-H22 | 1.091 |
| C6-H23 | 1.088 |
| C7-H24 | 1.089 |
| C13-H25 | 1.092 |
| C13-H26 | 1.088 |

| angle | value (degrees) |
| --- | --- |
| O1-C2-C3 | 107.7 |
| C2-C3-C4 | 113.3 |
| C3-C4-C5 | 114.0 |
| C3-C4-C13 | 114.1 |
| C5-C4-C13 | 103.6 |
| C4-C5-C6 | 102.9 |
| C5-C6-C7 | 103.0 |
| C6-C7-O8 | 108.4 |
| C6-C7-C13 | 106.0 |
| O8-C7-C13 | 112.8 |
| C7-O8-C9 | 115.3 |
| O8-C9-F10 | 112.7 |
| O8-C9-F11 | 108.7 |
| O8-C9-F12 | 112.9 |

**OCC[C@@H]1CC[C@H](OC(F)(F)F)C1**

| bond | length (Å) |
| --- | --- |
| O1-C2 | 1.423 |
| C2-C3 | 1.513 |
| C3-C4 | 1.520 |
| C4-C5 | 1.529 |
| C5-C6 | 1.524 |
| C6-C7 | 1.526 |
| C7-O8 | 1.457 |
| O8-C9 | 1.331 |
| C9-F10 | 1.342 |
| C9-F11 | 1.341 |
| C9-F12 | 1.322 |
| C7-C13 | 1.535 |
| C13-C4 | 1.540 |
| O1-H14 | 0.958 |
| C2-H15 | 1.094 |
| C2-H16 | 1.093 |
| C3-H17 | 1.094 |
| C3-H18 | 1.092 |
| C4-H19 | 1.092 |
| C5-H20 | 1.093 |
| C5-H21 | 1.089 |
| C6-H22 | 1.092 |
| C6-H23 | 1.087 |
| C7-H24 | 1.087 |
| C13-H25 | 1.088 |
| C13-H26 | 1.091 |

| angle | value (degrees) |
| --- | --- |
| O1-C2-C3 | 107.9 |
| C2-C3-C4 | 113.4 |
| C3-C4-C5 | 114.1 |
| C3-C4-C13 | 113.9 |
| C5-C4-C13 | 103.5 |
| C4-C5-C6 | 102.7 |
| C5-C6-C7 | 103.5 |
| C6-C7-O8 | 109.7 |
| C6-C7-C13 | 105.6 |
| O8-C7-C13 | 107.0 |
| C7-O8-C9 | 115.6 |
| O8-C9-F10 | 113.2 |
| O8-C9-F11 | 112.7 |
| O8-C9-F12 | 108.7 |

**O=C(Oc1cccc2c[nH]cc12)[C@@H]1CNc2ccccc21**

| bond | length (Å) |
| --- | --- |
| O1=C2 | 1.198 |
| C2-O3 | 1.358 |
| O3-C4 | 1.397 |
| C4:C5 | 1.359 |
| C5:C6 | 1.429 |
| C6:C7 | 1.366 |
| C7:C8 | 1.421 |
| C8:C9 | 1.388 |
| C9:N10 | 1.364 |
| N10:C11 | 1.363 |
| C11:C12 | 1.386 |
| C2-C13 | 1.508 |
| C13-C14 | 1.536 |
| C14-N15 | 1.471 |
| N15-C16 | 1.396 |
| C16:C17 | 1.389 |
| C17:C18 | 1.393 |
| C18:C19 | 1.392 |
| C19:C20 | 1.396 |
| C20:C21 | 1.384 |
| C12:C4 | 1.415 |
| C21-C13 | 1.517 |
| C12:C8 | 1.438 |
| C21:C16 | 1.396 |
| C5-H22 | 1.080 |
| C6-H23 | 1.080 |
| C7-H24 | 1.081 |
| C9-H25 | 1.074 |
| N10-H26 | 1.003 |
| C11-H27 | 1.075 |
| C13-H28 | 1.092 |
| C14-H29 | 1.092 |
| C14-H30 | 1.087 |
| N15-H31 | 1.007 |
| C17-H32 | 1.081 |
| C18-H33 | 1.081 |
| C19-H34 | 1.080 |
| C20-H35 | 1.081 |

| angle | value (degrees) |
| --- | --- |
| O1-C2-O3 | 124.1 |
| O1-C2-C13 | 126.2 |
| O3-C2-C13 | 109.7 |
| C2-O3-C4 | 116.4 |
| O3-C4-C5 | 119.8 |
| O3-C4-C12 | 119.5 |
| C5-C4-C12 | 120.6 |
| C4-C5-C6 | 120.3 |
| C5-C6-C7 | 121.6 |
| C6-C7-C8 | 118.7 |
| C7-C8-C9 | 133.1 |
| C7-C8-C12 | 120.2 |
| C9-C8-C12 | 106.8 |
| C8-C9-N10 | 107.0 |

**Clc1ccn[nH]1**

| bond | length (Å) |
| --- | --- |
| Cl1-C2 | 1.702 |
| C2:C3 | 1.373 |
| C3:C4 | 1.409 |
| C4:N5 | 1.329 |
| N5:N6 | 1.345 |
| N6:C2 | 1.349 |
| C3-H7 | 1.073 |
| C4-H8 | 1.076 |
| N6-H9 | 1.003 |

| angle | value (degrees) |
| --- | --- |
| Cl1-C2-C3 | 131.3 |
| Cl1-C2-N6 | 121.2 |
| C3-C2-N6 | 107.5 |
| C2-C3-C4 | 103.6 |
| C3-C4-N5 | 112.3 |
| C4-N5-N6 | 104.3 |
| N5-N6-C2 | 112.4 |